**Effects of one substituent (computed, isolated molecules, 298.15 K, ±0.02 eV)**

Bond dissociation enthalpy:

substituent	molecule	product	bond dissociation enthalpy (eV)
aminomethyl	CC(C)c1cccc(NC(=O)CCN)c1	CC(C)c1[c]c(NC(=O)CCN)ccc1 + [H]	4.869
acetyl	CC(=O)CC(=O)Nc1cccc(C(C)C)c1	CC(=O)CC(=O)Nc1[c]c(C(C)C)ccc1 + [H]	4.874
carboxy	CC(C)c1cccc(NC(=O)CC(=O)O)c1	CC(C)c1[c]c(NC(=O)CC(=O)O)ccc1 + [H]	4.875
trifluoromethyl	CC(C)c1cccc(NC(=O)CC(F)(F)F)c1	CC(C)c1[c]c(NC(=O)CC(F)(F)F)ccc1 + [H]	4.877
vinyl	C=CCC(=O)Nc1cccc(C(C)C)c1	C=CCC(=O)Nc1[c]c(C(C)C)ccc1 + [H]	4.877
acetoxy	CC(=O)OCC(=O)Nc1cccc(C(C)C)c1	CC(=O)OCC(=O)Nc1[c]c(C(C)C)ccc1 + [H]	4.878
chloro	CC(C)c1cccc(NC(=O)CCl)c1	CC(C)c1[c]c(NC(=O)CCl)ccc1 + [H]	4.880
methyl	CCC(=O)Nc1cccc(C(C)C)c1	CCC(=O)Nc1[c]c(C(C)C)ccc1 + [H]	4.886

Proton affinity:

substituent	molecule	product	proton affinity (eV)
nitro	CCNC(=O)N[N+](=O)[O-]	CCNC(=[OH+])N[N+](=O)[O-]	8.659
formyl	CCNC(=O)NC=O	CCNC(=[OH+])NC=O	9.044
cyanomethyl	CCNC(=O)NCC#N	CCNC(=[OH+])NCC#N	9.093
H	CCNC(N)=O	CCNC(N)=[OH+]	9.332
hydroxymethyl	CCNC(=O)NCO	CCNC(=[OH+])NCO	9.446
methyl	CCNC(=O)NC	CCNC(=[OH+])NC	9.512
ethyl	CCNC(=O)NCC	CCNC(=[OH+])NCC	9.583
methoxymethyl	CCNC(=O)NCOC	CCNC(=[OH+])NCOC	9.597